Computed conformers (gas phase, atoms numbered as in the SMILES, hydrogens last, machine-learned potential, ±0.1 kcal/mol)

**N#C[C@@](N)(CC=O)[C@H]1CO1**

conformer: shape | energy above the lowest (kcal/mol)
1: C2-C3-N4-H11 -65°; C2-C3-C5-C6 -175°; C3-C5-C6-O7 -97°; C2-C3-C8-C9 -14° | 0.00
2: C2-C3-N4-H11 65°; C2-C3-C5-C6 -58°; C3-C5-C6-O7 -104°; C2-C3-C8-C9 -18° | 0.03
3: C2-C3-N4-H11 71°; C2-C3-C5-C6 -60°; C3-C5-C6-O7 -82°; C2-C3-C8-C9 92° | 0.37
4: C2-C3-N4-H11 -164°; C2-C3-C5-C6 58°; C3-C5-C6-O7 2°; C2-C3-C8-C9 95° | 0.45
5: C2-C3-N4-H11 -61°; C2-C3-C5-C6 -169°; C3-C5-C6-O7 135°; C2-C3-C8-C9 -17° | 0.70

**N#C[C@@](N)(CCC(=O)O)C(=O)O**

1: C2-C3-N4-H13 -67°; C2-C3-C5-C6 -176°; C3-C5-C6-C7 82°; C5-C6-C7-O8 23°; C6-C7-O9-H19 -178° | 0.00
2: C2-C3-N4-H13 -166°; C2-C3-C5-C6 -58°; C3-C5-C6-C7 -174°; C5-C6-C7-O8 3°; C6-C7-O9-H19 -180° | 0.47
3: C2-C3-N4-H13 -68°; C2-C3-C5-C6 -67°; C3-C5-C6-C7 -83°; C5-C6-C7-O8 -16°; C6-C7-O9-H19 178° | 0.57
4: C2-C3-N4-H13 -32°; C2-C3-C5-C6 -175°; C3-C5-C6-C7 -82°; C5-C6-C7-O8 -17°; C6-C7-O9-H19 179° | 0.99
5: C2-C3-N4-H13 64°; C2-C3-C5-C6 51°; C3-C5-C6-C7 -178°; C5-C6-C7-O8 2°; C6-C7-O9-H19 -180° | 1.11

**N#C[C@@](N)(CCC(=O)O)C(F)F**

1: C2-C3-N4-H13 69°; C2-C3-C5-C6 -172°; C3-C5-C6-C7 80°; C5-C6-C7-O8 18°; C6-C7-O9-H19 -178° | 0.00
2: C2-C3-N4-H13 -58°; C2-C3-C5-C6 -60°; C3-C5-C6-C7 -79°; C5-C6-C7-O8 97°; C6-C7-O9-H19 178°; hydrogen bond N4-H···O8 2.14 Å | 0.82
3: C2-C3-N4-H13 65°; C2-C3-C5-C6 -164°; C3-C5-C6-C7 81°; C5-C6-C7-O8 9°; C6-C7-O9-H19 -179°; hydrogen bond N4-H···O8 2.28 Å | 1.15
4: C2-C3-N4-H13 -61°; C2-C3-C5-C6 -57°; C3-C5-C6-C7 -172°; C5-C6-C7-O8 5°; C6-C7-O9-H19 -180° | 1.68
5: C2-C3-N4-H13 -172°; C2-C3-C5-C6 177°; C3-C5-C6-C7 -85°; C5-C6-C7-O8 -12°; C6-C7-O9-H19 179° | 1.91

**N#C[C@@](N)(CCC(=O)O)c1ccc(Cl)cc1**

1: C2-C3-N4-H17 66°; C2-C3-C5-C6 -174°; C3-C5-C6-C7 82°; C5-C6-C7-O8 21°; C6-C7-O9-H23 -177° | 0.00
2: C2-C3-N4-H17 59°; C2-C3-C5-C6 60°; C3-C5-C6-C7 -179°; C5-C6-C7-O8 2°; C6-C7-O9-H23 -180° | 0.35
3: C2-C3-N4-H17 58°; C2-C3-C5-C6 62°; C3-C5-C6-C7 86°; C5-C6-C7-O8 28°; C6-C7-O9-H23 -177° | 0.67
4: C2-C3-N4-H17 56°; C2-C3-C5-C6 176°; C3-C5-C6-C7 -87°; C5-C6-C7-O8 -23°; C6-C7-O9-H23 178° | 0.94
5: C2-C3-N4-H17 -61°; C2-C3-C5-C6 178°; C3-C5-C6-C7 67°; C5-C6-C7-O8 -134°; C6-C7-O9-H23 177° | 1.17

**N#C[C@@](N)(CCC(=O)O)c1ccc(F)cc1**

1: C2-C3-N4-H17 -62°; C2-C3-C5-C6 176°; C3-C5-C6-C7 -87°; C5-C6-C7-O8 -23°; C6-C7-O9-H23 177° | 0.00
2: C2-C3-N4-H17 54°; C2-C3-C5-C6 -59°; C3-C5-C6-C7 -77°; C5-C6-C7-O8 104°; C6-C7-O9-H23 178°; hydrogen bond N4-H···O8 2.21 Å | 0.48
3: C2-C3-N4-H17 -60°; C2-C3-C5-C6 67°; C3-C5-C6-C7 -66°; C5-C6-C7-O8 123°; C6-C7-O9-H23 176° | 0.78
4: C2-C3-N4-H17 54°; C2-C3-C5-C6 -61°; C3-C5-C6-C7 178°; C5-C6-C7-O8 110°; C6-C7-O9-H23 179° | 1.36
5: C2-C3-N4-H17 -60°; C2-C3-C5-C6 178°; C3-C5-C6-C7 174°; C5-C6-C7-O8 101°; C6-C7-O9-H23 178° | 1.40

**N#C[C@@](N)(CCC(=O)O)c1ccc(N)cc1**

1: C2-C3-N4-H17 -56°; C2-C3-C5-C6 -174°; C3-C5-C6-C7 82°; C5-C6-C7-O8 23°; C6-C7-O9-H23 -177° | 0.00
2: C2-C3-N4-H17 57°; C2-C3-C5-C6 177°; C3-C5-C6-C7 178°; C5-C6-C7-O8 1°; C6-C7-O9-H23 -180° | 1.11
3: C2-C3-N4-H17 52°; C2-C3-C5-C6 -61°; C3-C5-C6-C7 174°; C5-C6-C7-O8 -6°; C6-C7-O9-H23 179° | 1.40
4: C2-C3-N4-H17 55°; C2-C3-C5-C6 56°; C3-C5-C6-C7 73°; C5-C6-C7-O8 -139°; C6-C7-O9-H23 -180° | 1.54
5: C2-C3-N4-H17 51°; C2-C3-C5-C6 -60°; C3-C5-C6-C7 -76°; C5-C6-C7-O8 109°; C6-C7-O9-H23 178°; hydrogen bond N4-H···O8 2.27 Å | 1.56